Enthalpies of homolysis of C#CC1CCN(N)CC1, calculated (gas phase, 298.15 K, machine-learned potential, ±0.02 eV):

bond,radicals formed,enthalpy of homolysis (eV)
C-C,[C]#C + NN1CC[CH]CC1,5.400
N-N,C#CC1CC[N]CC1 + [NH2],2.791
C-H,[C]#CC1CCN(N)CC1 + [H],5.772
C-H,C#C[C]1CCN(N)CC1 + [H],3.797
C-H,C#CC1[CH]CN(N)CC1 + [H],4.391
C-H,C#CC1C[CH]N(N)CC1 + [H],4.020
N-H,C#CC1CCN([NH])CC1 + [H],3.541